## Heats of reaction, calculated (isolated molecules, 298.15 K, ±0.7 kcal/mol)

reaction: type; heat of reaction (kcal/mol)
NC(=O)C=NOC(=O)C[N+](=O)[O-] + methane, C → CC[N+](=O)[O-] + NC(=O)C=NOC=O: exchange of groups with methane; 1.8
NC(=O)C=NOC(=O)C[N+](=O)[O-] + methane, C → C=NOC(=O)C[N+](=O)[O-] + acetamide, CC(N)=O: exchange of groups with methane; 5.4
NC(=O)C=NOC(=O)C[N+](=O)[O-] + hydrogen, [H][H] → NC(=O)CNOC(=O)C[N+](=O)[O-]: hydrogenation of the C=N bond; -19.2
NC(=O)C=NOC(=O)C[N+](=O)[O-] + water, O → ammonia, N + O=C(O)C=NOC(=O)C[N+](=O)[O-]: hydrolysis of the C(=O)-N bond; 7.0
NC(=O)CC(=O)ON=CB(O)O + water, O → ammonia, N + O=C(O)CC(=O)ON=CB(O)O: hydrolysis of the C(=O)-N bond; 3.1
NC(=O)CC(=O)ON=CB(O)O + methane, C → CCC(N)=O + O=CON=CB(O)O: exchange of groups with methane; 9.3
NC(=O)CC(=O)ON=CB(O)O + methane, C → CC(=O)ON=CB(O)O + acetamide, CC(N)=O: exchange of groups with methane; 2.7
NC(=O)CC(=O)ON=CB(O)O + hydrogen, [H][H] → NC(=O)CC(=O)ONCB(O)O: hydrogenation of the C=N bond; -15.4
NC(=O)CC(=O)ON=C[N+](=O)[O-] + chlorine, ClCl → NC(=O)C(Cl)C(=O)ON=C[N+](=O)[O-] + hydrogen chloride, Cl: chlorination of a saturated carbon; -23.1
NC(=O)CC(=O)ON=C[N+](=O)[O-] + methane, C → CC(=O)ON=C[N+](=O)[O-] + acetamide, CC(N)=O: exchange of groups with methane; 0.9
NC(=O)CC(=O)ON=C[N+](=O)[O-] + 3 hydrogen, [H][H] → NC=NOC(=O)CC(N)=O + 2 water, O: reduction of the nitro group with hydrogen; -128.3
NC(=O)CC(=O)ON=C[N+](=O)[O-] + water, O → ammonia, N + O=C(O)CC(=O)ON=C[N+](=O)[O-]: hydrolysis of the C(=O)-N bond; 2.5
NC=NOC(=O)CC(=O)O + chlorine, ClCl → NC=NOC(=O)C(Cl)C(=O)O + hydrogen chloride, Cl: chlorination of a saturated carbon; -16.7
NC=NOC(=O)CC(=O)O + methane, C → CCC(=O)ON=CN + formic acid, O=CO: exchange of groups with methane; 7.7
NC=NOC(=O)CC(=O)O + methane, C → propionic acid, CCC(=O)O + NC=NOC=O: exchange of groups with methane; 6.0
NC=NOC(=O)CC(=O)O + methylamine, CN → CNC(=O)CC(=O)ON=CN + water, O: condensation of the acid with methylamine; -7.5
NC=NOC(=O)CC(N)=O + water, O → ammonia, N + NC=NOC(=O)CC(=O)O: hydrolysis of the C(=O)-N bond; 2.3
NC=NOC(=O)CC(N)=O + chlorine, ClCl → NC=NOC(=O)C(Cl)C(N)=O + hydrogen chloride, Cl: chlorination of a saturated carbon; -24.8
NC=NOC(=O)CC(N)=O + methane, C → CC(=O)ON=CN + acetamide, CC(N)=O: exchange of groups with methane; 2.5
NC=NOC(=O)CC(N)=O + hydrogen, [H][H] → NCNOC(=O)CC(N)=O: hydrogenation of the C=N bond; -10.4
NC=NOC(=O)Cc1cccs1 + methane, C → CC(=O)ON=CN + 2-methylthiophene, Cc1cccs1: exchange of groups with methane; 0.4
NC=NOC(=O)Cc1cccs1 + chlorine, ClCl → NC=NOC(=O)Cc1ccc(Cl)s1 + hydrogen chloride, Cl: chlorination of the aromatic ring; -25.5
NC=NOC(=O)Cc1cccs1 + nitric acid, O[N+](=O)[O-] → NC=NOC(=O)Cc1cc([N+](=O)[O-])cs1 + water, O: nitration of the aromatic ring with nitric acid; -29.7
NC=NOC(=O)Cc1cccs1 + chlorine, ClCl → NC=NOC(=O)Cc1cc(Cl)cs1 + hydrogen chloride, Cl: chlorination of the aromatic ring; -27.8